Conformers (computed, isolated molecules, atoms numbered as in the SMILES, hydrogens last, ±0.004 eV):

c1[nH]nnc1O[C@H]1CCC[C@@H]2NCSC[C@@H]2NC1:

conformer: shape, ΔE (eV)
- 1: N4-C5-O6-C7 2°; C5-O6-C7-C8 158°; C10 on C11 axial; N17 on C16 equatorial, 0.000
- 2: N4-C5-O6-C7 9°; C5-O6-C7-C8 78°; C10 on C11 axial; N17 on C16 equatorial, 0.002
- 3: N4-C5-O6-C7 9°; C5-O6-C7-C8 72°; C10 on C11 equatorial; N17 on C16 axial, 0.038
- 4: N4-C5-O6-C7 1°; C5-O6-C7-C8 154°; C10 on C11 equatorial; N17 on C16 axial, 0.051
- 5: N4-C5-O6-C7 -6°; C5-O6-C7-C8 163°; C10 on C11 equatorial; N17 on C16 axial, 0.071

c1[nH]nnc1S[C@H]1CCC[C@H]1CCC[C@H]1CCCCN1:

- 1: N4-C5-S6-C7 -28°; C5-S6-C7-C8 163°; C10-C11-C12-C13 -63°; C11-C12-C13-C14 176°; C12-C13-C14-C15 59°; C14 on C15 equatorial, 0.000
- 2: N4-C5-S6-C7 51°; C5-S6-C7-C8 63°; C10-C11-C12-C13 -62°; C11-C12-C13-C14 -59°; C12-C13-C14-C15 -55°; C14 on C15 axial, 0.098
- 3: N4-C5-S6-C7 -82°; C5-S6-C7-C8 64°; C10-C11-C12-C13 -59°; C11-C12-C13-C14 -61°; C12-C13-C14-C15 -173°; C14 on C15 axial, 0.111
- 4: N4-C5-S6-C7 52°; C5-S6-C7-C8 60°; C10-C11-C12-C13 -65°; C11-C12-C13-C14 178°; C12-C13-C14-C15 88°; C14 on C15 axial, 0.131
- 5: N4-C5-S6-C7 120°; C5-S6-C7-C8 -173°; C10-C11-C12-C13 -64°; C11-C12-C13-C14 -52°; C12-C13-C14-C15 -52°, 0.211

c1[nH]nnc1S[C@H]1CCC[C@@H]1CCC[C@@H]1CCCCN1:

- 1: N4-C5-S6-C7 -81°; C5-S6-C7-C8 -61°; C10-C11-C12-C13 177°; C11-C12-C13-C14 -59°; C12-C13-C14-C15 -56°; C14 on C15 equatorial, 0.000
- 2: N4-C5-S6-C7 -62°; C5-S6-C7-C8 -175°; C10-C11-C12-C13 152°; C11-C12-C13-C14 69°; C12-C13-C14-C15 -176°; C14 on C15 equatorial, 0.014
- 3: N4-C5-S6-C7 59°; C5-S6-C7-C8 71°; C10-C11-C12-C13 63°; C11-C12-C13-C14 180°; C12-C13-C14-C15 -173°; C14 on C15 equatorial, 0.067
- 4: N4-C5-S6-C7 -76°; C5-S6-C7-C8 -56°; C10-C11-C12-C13 66°; C11-C12-C13-C14 180°; C12-C13-C14-C15 -180°; C14 on C15 equatorial, 0.076
- 5: N4-C5-S6-C7 6°; C5-S6-C7-C8 73°; C10-C11-C12-C13 62°; C11-C12-C13-C14 176°; C12-C13-C14-C15 177°; C14 on C15 equatorial, 0.095

c1c(O[C@H]2CC[C@H]3NCCC[C@H]3S2)nnc2c1CCN2:

- 1: C1-C2-O3-C4 173°; C2-O3-C4-C5 169°, 0.000
- 2: C1-C2-O3-C4 179°; C2-O3-C4-C5 80°, 0.037
- 3: C1-C2-O3-C4 -176°; C2-O3-C4-C5 77°, 0.037

c1c(O[C@H]2CC[C@H]3NCCC[C@@H]3S2)nnc2c1CCN2:

- 1: C1-C2-O3-C4 168°; C2-O3-C4-C5 160°; O3 on C4 axial; N8 on C7 equatorial; C11 on C12 equatorial; C6 on C7 equatorial; S13 on C12 equatorial, 0.000
- 2: C1-C2-O3-C4 -180°; C2-O3-C4-C5 81°; O3 on C4 axial; N8 on C7 equatorial; C11 on C12 equatorial; C6 on C7 equatorial; S13 on C12 equatorial, 0.023
- 3: C1-C2-O3-C4 -61°; C2-O3-C4-C5 -172°; O3 on C4 axial; N8 on C7 equatorial; C11 on C12 equatorial; C6 on C7 equatorial; S13 on C12 equatorial, 0.187
- 4: C1-C2-O3-C4 -65°; C2-O3-C4-C5 -174°; O3 on C4 axial; N8 on C7 equatorial; C11 on C12 equatorial; C6 on C7 equatorial; S13 on C12 equatorial, 0.188
- 5: C1-C2-O3-C4 -167°; C2-O3-C4-C5 -78°; O3 on C4 axial; N8 on C7 equatorial; C11 on C12 equatorial; C6 on C7 equatorial; S13 on C12 equatorial, 0.252

c1c(O[C@H]2CC[C@@H]3NCCC[C@H]3S2)nnc2c1CCN2:

- 1: C1-C2-O3-C4 177°; C2-O3-C4-C5 85°; O3 on C4 equatorial; N8 on C7 equatorial; C11 on C12 equatorial; C6 on C7 equatorial; S13 on C12 equatorial, 0.000
- 2: C1-C2-O3-C4 171°; C2-O3-C4-C5 156°; O3 on C4 equatorial; N8 on C7 equatorial; C11 on C12 equatorial; C6 on C7 equatorial; S13 on C12 equatorial, 0.007
- 3: C1-C2-O3-C4 177°; C2-O3-C4-C5 81°, 0.110
- 4: C1-C2-O3-C4 175°; C2-O3-C4-C5 83°, 0.110
- 5: C1-C2-O3-C4 -100°; C2-O3-C4-C5 -60°; O3 on C4 equatorial; N8 on C7 equatorial; C11 on C12 equatorial; C6 on C7 equatorial; S13 on C12 equatorial, 0.211